Effects of one substituent, calculated (gas phase, 298.15 K, ±2 kJ/mol)

Bond dissociation enthalpy

| substituent | molecule | product | bond dissociation enthalpy (kJ/mol) |
| --- | --- | --- | --- |
| amino | Nc1cccc2cc(C(F)(F)F)[nH]c12 | Nc1cccc2c1[N]C(C(F)(F)F)=C2 + [H] | 355.1 |
| dimethylamino | CN(C)c1cccc2cc(C(F)(F)F)[nH]c12 | CN(C)c1cccc2c1[N]C(C(F)(F)F)=C2 + [H] | 361.0 |
| hydroxy | Oc1cccc2cc(C(F)(F)F)[nH]c12 | Oc1cccc2c1[N]C(C(F)(F)F)=C2 + [H] | 367.5 |
| mercapto | FC(F)(F)c1cc2cccc(S)c2[nH]1 | FC(F)(F)C1=Cc2cccc(S)c2[N]1 + [H] | 378.5 |
| acetamido | CC(=O)Nc1cccc2cc(C(F)(F)F)[nH]c12 | CC(=O)Nc1cccc2c1[N]C(C(F)(F)F)=C2 + [H] | 380.1 |
| isopropyl | CC(C)c1cccc2cc(C(F)(F)F)[nH]c12 | CC(C)c1cccc2c1[N]C(C(F)(F)F)=C2 + [H] | 381.4 |
| methylthio | CSc1cccc2cc(C(F)(F)F)[nH]c12 | CSc1cccc2c1[N]C(C(F)(F)F)=C2 + [H] | 381.8 |
| vinyl | C=Cc1cccc2cc(C(F)(F)F)[nH]c12 | C=Cc1cccc2c1[N]C(C(F)(F)F)=C2 + [H] | 382.2 |
| fluoro | Fc1cccc2cc(C(F)(F)F)[nH]c12 | Fc1cccc2c1[N]C(C(F)(F)F)=C2 + [H] | 393.7 |
| acetoxy | CC(=O)Oc1cccc2cc(C(F)(F)F)[nH]c12 | CC(=O)Oc1cccc2c1[N]C(C(F)(F)F)=C2 + [H] | 394.3 |
| chloro | FC(F)(F)c1cc2cccc(Cl)c2[nH]1 | FC(F)(F)C1=Cc2cccc(Cl)c2[N]1 + [H] | 396.8 |
| bromo | FC(F)(F)c1cc2cccc(Br)c2[nH]1 | FC(F)(F)C1=Cc2cccc(Br)c2[N]1 + [H] | 397.6 |
| aminomethyl | NCc1cccc2cc(C(F)(F)F)[nH]c12 | NCc1cccc2c1[N]C(C(F)(F)F)=C2 + [H] | 399.9 |
| ethynyl | C#Cc1cccc2cc(C(F)(F)F)[nH]c12 | C#Cc1cccc2c1[N]C(C(F)(F)F)=C2 + [H] | 400.9 |
| cyano | N#Cc1cccc2cc(C(F)(F)F)[nH]c12 | N#Cc1cccc2c1[N]C(C(F)(F)F)=C2 + [H] | 403.9 |
| trifluoromethyl | FC(F)(F)c1cc2cccc(C(F)(F)F)c2[nH]1 | FC(F)(F)C1=Cc2cccc(C(F)(F)F)c2[N]1 + [H] | 406.3 |
| formyl | O=Cc1cccc2cc(C(F)(F)F)[nH]c12 | O=Cc1cccc2c1[N]C(C(F)(F)F)=C2 + [H] | 412.1 |
| acetyl | CC(=O)c1cccc2cc(C(F)(F)F)[nH]c12 | CC(=O)c1cccc2c1[N]C(C(F)(F)F)=C2 + [H] | 415.0 |
| methylsulfonyl | CS(=O)(=O)c1cccc2cc(C(F)(F)F)[nH]c12 | CS(=O)(=O)c1cccc2c1[N]C(C(F)(F)F)=C2 + [H] | 415.8 |
| methoxycarbonyl | COC(=O)c1cccc2cc(C(F)(F)F)[nH]c12 | COC(=O)c1cccc2c1[N]C(C(F)(F)F)=C2 + [H] | 426.2 |

Deprotonation enthalpy

| substituent | molecule | product | deprotonation enthalpy (kJ/mol) |
| --- | --- | --- | --- |
| carboxy | CCC(N)C(=O)NCC(=O)O | CCC(N)C(=O)[N-]CC(=O)O | 1410.3 |
| carboxymethyl | CCC(N)C(=O)NCCC(=O)O | CCC(N)C(=O)[N-]CCC(=O)O | 1416.2 |
| cyano | CCC(N)C(=O)NCC#N | CCC(N)C(=O)[N-]CC#N | 1430.5 |
| carbamoyl | CCC(N)C(=O)NCC(N)=O | CCC(N)C(=O)[N-]CC(N)=O | 1447.2 |
| trifluoromethyl | CCC(N)C(=O)NCC(F)(F)F | CCC(N)C(=O)[N-]CC(F)(F)F | 1448.5 |
| formyl | CCC(N)C(=O)NCC=O | CCC(N)C(=O)[N-]CC=O | 1456.0 |
| acetyl | CCC(N)C(=O)NCC(C)=O | CCC(N)C(=O)[N-]CC(C)=O | 1456.9 |
| 4-pyridyl | CCC(N)C(=O)NCc1ccncc1 | CCC(N)C(=O)[N-]Cc1ccncc1 | 1458.0 |
| mercapto | CCC(N)C(=O)NCS | CCC(N)C(=O)[N-]CS | 1460.9 |
| fluoro | CCC(N)C(=O)NCF | CCC(N)C(=O)[N-]CF | 1464.2 |
| hydroxy | CCC(N)C(=O)NCO | CCC(N)C(=O)[N-]CO | 1465.7 |
| methylthio | CCC(N)C(=O)NCSC | CCC(N)C(=O)[N-]CSC | 1466.2 |
| acetoxy | CCC(N)C(=O)NCOC(C)=O | CCC(N)C(=O)[N-]COC(C)=O | 1467.5 |
| ethynyl | C#CCNC(=O)C(N)CC | C#CC[N-]C(=O)C(N)CC | 1468.0 |
| methoxycarbonyl | CCC(N)C(=O)NCC(=O)OC | CCC(N)C(=O)[N-]CC(=O)OC | 1471.8 |
| aminomethyl | CCC(N)C(=O)NCCN | CCC(N)C(=O)[N-]CCN | 1477.3 |
| methoxy | CCC(N)C(=O)NCOC | CCC(N)C(=O)[N-]COC | 1480.2 |
| amino | CCC(N)C(=O)NCN | CCC(N)C(=O)[N-]CN | 1485.7 |
| dimethylamino | CCC(N)C(=O)NCN(C)C | CCC(N)C(=O)[N-]CN(C)C | 1486.0 |
| ethyl | CCCNC(=O)C(N)CC | CCC[N-]C(=O)C(N)CC | 1490.8 |